# Bond lengths and angles, computed (isolated molecules, atoms numbered as in the SMILES, hydrogens last)

## C=C[C@H]1CN[C@H](OC2CCCCC2)C[C@@H]2C[C@@H](C(F)F)NC[C@H]21

| bond | length (Å) |
| --- | --- |
| C1=C2 | 1.332 |
| C2-C3 | 1.499 |
| C3-C4 | 1.539 |
| C4-N5 | 1.459 |
| N5-C6 | 1.458 |
| C6-O7 | 1.408 |
| O7-C8 | 1.423 |
| C8-C9 | 1.523 |
| C9-C10 | 1.527 |
| C10-C11 | 1.525 |
| C11-C12 | 1.525 |
| C12-C13 | 1.526 |
| C6-C14 | 1.519 |
| C14-C15 | 1.529 |
| C15-C16 | 1.535 |
| C16-C17 | 1.521 |
| C17-C18 | 1.515 |
| C18-F19 | 1.356 |
| C18-F20 | 1.364 |
| C17-N21 | 1.466 |
| N21-C22 | 1.465 |
| C22-C23 | 1.525 |
| C23-C3 | 1.536 |
| C13-C8 | 1.516 |
| C23-C15 | 1.546 |

| angle | value (degrees) |
| --- | --- |
| C1-C2-C3 | 124.6 |
| C2-C3-C4 | 109.0 |
| C2-C3-C23 | 113.0 |
| C4-C3-C23 | 111.5 |
| C3-C4-N5 | 113.3 |
| C4-N5-C6 | 113.1 |
| N5-C6-O7 | 108.5 |
| N5-C6-C14 | 112.6 |
| O7-C6-C14 | 108.2 |
| C6-O7-C8 | 115.0 |
| O7-C8-C9 | 112.8 |
| O7-C8-C13 | 106.8 |
| C9-C8-C13 | 110.9 |
| C8-C9-C10 | 110.6 |

## C/N=C(/O)CC(C)(C)C

| bond | length (Å) |
| --- | --- |
| C1-N2 | 1.446 |
| N2=C3 | 1.266 |
| C3-O4 | 1.360 |
| C3-C5 | 1.501 |
| C5-C6 | 1.544 |
| C6-C7 | 1.527 |
| C6-C8 | 1.527 |
| C6-C9 | 1.527 |

| angle | value (degrees) |
| --- | --- |
| C1-N2-C3 | 121.6 |
| N2-C3-O4 | 117.8 |
| N2-C3-C5 | 131.0 |
| O4-C3-C5 | 111.3 |
| C3-C5-C6 | 115.0 |
| C5-C6-C7 | 107.3 |
| C5-C6-C8 | 110.7 |
| C5-C6-C9 | 111.0 |
| C7-C6-C8 | 109.3 |
| C7-C6-C9 | 109.1 |
| C8-C6-C9 | 109.4 |